## Geometry, computed (gas phase, Å, at the energy minimum)

40
C14H18N4O4
H -0.103 -5.079 -5.420
N 1.776 -0.353 1.402
C -0.823 -0.319 -3.004
H -0.620 3.074 -2.195
H -1.313 -0.018 -3.929
N 1.859 -0.277 2.731
C 0.601 -0.096 0.867
N 0.034 -3.562 -4.348
C 0.040 -2.292 -4.432
C 0.488 0.919 -1.211
C 0.926 0.124 4.925
C -0.444 0.326 2.791
C 1.333 -0.418 -3.211
O -0.119 -4.140 -5.617
O 0.555 1.999 -0.687
H 1.663 -0.162 -4.218
H -1.655 -0.601 5.239
C 0.343 0.659 -2.681
C 0.343 1.974 -3.437
H -0.066 -1.806 -5.402
O -0.757 2.793 -3.104
C -1.547 0.470 5.048
H 0.254 -2.118 -2.339
H 1.911 0.527 5.158
H -2.530 0.250 3.109
H 1.291 2.493 -3.269
O 0.544 -0.243 -0.499
C 0.782 0.060 3.431
H -1.799 1.814 3.380
H -0.060 1.996 5.334
N -0.530 0.234 1.472
C 0.194 -1.469 -3.209
H -2.358 0.971 5.574
C -1.666 0.742 3.553
H 2.199 -0.643 -2.594
C -0.192 0.936 5.567
H -0.140 0.838 6.651
H -1.575 -0.467 -2.234
H 0.258 1.760 -4.502
H 0.905 -0.897 5.313

Structure: O=C(Oc1nnc2c(n1)CCCC2)[C@@]1(CO)C[C@H](/C=N/O)C1

40
C14H18N4O4
H 1.027 0.141 -4.058
C -1.539 -2.536 1.620
H -0.619 -2.665 1.058
H 2.974 1.581 -4.461
C 2.549 3.386 -2.506
N 1.240 1.572 0.381
C -1.287 -2.645 3.136
N 0.454 0.425 -1.551
C 1.808 2.359 -1.699
H -3.871 -0.989 0.967
C -3.406 -0.838 1.946
C 0.960 1.196 -3.795
H -0.160 -0.760 3.131
H -3.464 1.074 1.848
H -2.178 -2.985 3.666
N 0.610 -4.061 2.790
O 1.665 -4.705 3.454
O -0.027 -0.301 0.571
C -1.904 -1.042 1.818
O -1.925 0.885 0.369
C 0.577 0.623 -0.249
H 1.732 2.080 -5.596
H -0.050 1.518 -4.061
C 1.987 2.044 -4.537
H 0.130 -3.424 4.677
C -1.337 -0.050 0.847
H -3.807 -1.590 2.625
H 2.696 4.090 -4.533
H -1.707 -0.579 4.004
C 1.081 1.318 -2.305
H 3.610 3.122 -2.502
H 2.130 -5.136 2.734
C -1.193 -1.096 3.198
H -2.322 -3.162 1.194
C -0.114 -3.419 3.616
C 2.045 3.447 -3.943
H 2.464 4.347 -2.001
H 1.047 3.891 -3.966
N 1.876 2.464 -0.376
O -3.751 0.416 2.489

Structure: O=C(Oc1nnc2c(n1)CCCC2)[C@@]1(CO)C[C@@H](/C=N/O)C1

40
C14H18N4O4
H -2.839 5.523 0.974
H -0.007 3.941 3.816
H 0.983 -4.337 -2.466
H -1.662 5.768 3.131
N -0.895 1.472 0.249
C -0.596 -4.675 -1.100
O 3.646 -1.405 -1.997
N 0.067 1.581 2.821
H -3.271 4.175 2.010
H -0.123 -2.244 -3.257
H 1.013 -2.998 0.273
H -0.480 5.397 1.887
H 2.439 -3.495 -0.672
C 1.275 -1.790 -1.554
H -1.265 4.185 -0.290
O 0.945 -6.224 -0.832
O 1.804 0.454 -0.843
H -0.905 -2.055 -1.671
H 2.117 -0.797 -3.259
C 2.381 -1.615 -2.582
C -1.926 3.662 0.406
N -0.400 -5.857 -0.660
H 0.960 -7.115 -0.475
C 1.110 -0.526 -0.765
O 0.060 -0.605 0.101
H -2.731 3.236 -0.193
N 0.316 0.515 2.062
H 3.602 -0.551 -1.557
C -0.173 0.532 0.839
C 0.438 -3.789 -1.699
C 1.431 -3.095 -0.727
C -0.642 2.586 2.320
C -1.333 4.993 2.440
C -1.138 2.535 1.004
C -0.902 3.758 3.222
H -1.616 -4.327 -0.985
H -1.691 3.477 3.924
C -2.444 4.633 1.461
H 2.460 -2.528 -3.172
C -0.008 -2.394 -2.184

Structure: O=C(Oc1nnc2c(n1)CCCC2)[C@@]1(CO)C[C@@H](/C=N\O)C1